Calculated enthalpies of isomers of C10H8BrNO4 (isolated molecules, 298.15 K, machine-learned potential, ±0.3 kcal/mol):

| isomer | relative enthalpy (kcal/mol) |
| --- | --- |
| O=C(/C=C/[C@H](O)Br)c1ccc([N+](=O)[O-])cc1 | 0.1 |
| O=C(/C=C\[C@H](O)Br)c1ccc([N+](=O)[O-])cc1 | 0.0 |